## Computed electron affinities of radicals (gas phase, 298.15 K, ±1.9 kJ/mol)

radical: anion; electron affinity (kJ/mol)
C1OC2C[N]CC2S1: C1OC2C[N-]CC2S1; 116